Bond dissociation enthalpy by substituent (calculated, isolated molecules, 298.15 K, ±0.5 kcal/mol)

substituent: molecule; product; bond dissociation enthalpy (kcal/mol)
cyclopropyl: O=CCOc1cccc(C2CC2)c1; O=CCOc1c[c]cc(C2CC2)c1 + [H]; 112.6
amino: Nc1cccc(OCC=O)c1; Nc1c[c]cc(OCC=O)c1 + [H]; 112.6
cyano: N#Cc1cccc(OCC=O)c1; N#Cc1c[c]cc(OCC=O)c1 + [H]; 113.6
carbamoyl: NC(=O)c1cccc(OCC=O)c1; NC(=O)c1c[c]cc(OCC=O)c1 + [H]; 113.0
vinyl: C=Cc1cccc(OCC=O)c1; C=Cc1c[c]cc(OCC=O)c1 + [H]; 112.8

H: CNC(=O)C(N)COC; C[NH] + COCC(N)[C]=O; 98.5
hydroxymethyl: COCC(N)C(=O)NCCO; COCC(N)[C]=O + [NH]CCO; 98.8
dimethylphosphino: COCC(N)C(=O)NCP(C)C; COCC(N)[C]=O + CP(C)C[NH]; 98.3
carboxy: COCC(N)C(=O)NCC(=O)O; COCC(N)[C]=O + [NH]CC(=O)O; 99.2
4-chlorophenyl: COCC(N)C(=O)NCc1ccc(Cl)cc1; COCC(N)[C]=O + [NH]Cc1ccc(Cl)cc1; 99.2

methylthio: CSCC(O)CC(N)=O; CSCC([O])CC(N)=O + [H]; 108.5
carboxy: NC(=O)CC(O)CC(=O)O; NC(=O)CC([O])CC(=O)O + [H]; 109.9
nitroamino: NC(=O)CC(O)CN[N+](=O)[O-]; NC(=O)CC([O])CN[N+](=O)[O-] + [H]; 111.4
acetoxy: CC(=O)OCC(O)CC(N)=O; CC(=O)OCC([O])CC(N)=O + [H]; 109.9
bromo: NC(=O)CC(O)CBr; NC(=O)CC([O])CBr + [H]; 109.4